# Computed reaction thermochemistry (isolated molecules, 298.15 K, ±0.4 to 1.1 kcal/mol)

| reaction | type | ΔH (kcal/mol) | ΔG (kcal/mol) |
| --- | --- | --- | --- |
| C#COCCC1COc2cc(CN)c(N)nc2C1 + ClCl ⇌ C#COCCC1(Cl)COc2cc(CN)c(N)nc2C1 + Cl | chlorination of a saturated carbon | -30.4 | -29.9 |
| C#COCCC1COc2cc(CN)c(N)nc2C1 + O[N+](=O)[O-] ⇌ C#COCCC1COc2c(nc(N)c(CN)c2[N+](=O)[O-])C1 + O | nitration of the aromatic ring with nitric acid | -23.8 | -23.1 |
| C#COCCC1COc2cc(CN)c(N)nc2C1 + [H][H] ⇌ C=COCCC1COc2cc(CN)c(N)nc2C1 | hydrogenation of the C#C bond to C=C | -51.8 | -42.9 |
| C#COCCC1COc2cc(CN)c(N)nc2C1 + C ⇌ C#COC + CCC1COc2cc(CN)c(N)nc2C1 | exchange of groups with methane | 6.3 | 3.1 |
| C#COCCC1COc2cc(CN)c(N)nc2C1 + C ⇌ C#COCC + CC1COc2cc(CN)c(N)nc2C1 | exchange of groups with methane | 2.3 | -1.1 |
| C#COCCC1COc2cc(CN)c(N)nc2C1 + ClCl ⇌ C#COCCC1COc2c(nc(N)c(CN)c2Cl)C1 + Cl | chlorination of the aromatic ring | -26.4 | -26.8 |
| C#COCCC1COc2cc(CN)c(N)nc2C1 + ClCl ⇌ C#COC(Cl)CC1COc2cc(CN)c(N)nc2C1 + Cl | chlorination of a saturated carbon | -27.9 | -27.4 |
| CC1CCCC(F)C1 + ClCl ⇌ CC1CC(F)CC(Cl)C1 + Cl | chlorination of a saturated carbon | -31.2 | -30.5 |
| CC1CCCC(F)C1 + ClCl ⇌ CC1(Cl)CCCC(F)C1 + Cl | chlorination of a saturated carbon | -33.3 | -32.4 |
| CC(=N)P(C)C + ClCl ⇌ CC(=N)P(C)CCl + Cl | chlorination of a saturated carbon | -27.5 | -26.8 |
| CC(=N)P(C)C + [H][H] ⇌ CC(N)P(C)C | hydrogenation of the C=N bond | -22.1 | -13.2 |
| CC(=N)P(C)C + C ⇌ CC + CP(C)C=N | exchange of groups with methane | 6.6 | 5.7 |
| CC(=N)P(C)C + ClCl ⇌ CP(C)C(=N)CCl + Cl | chlorination of a saturated carbon | -27.1 | -26.4 |
| CC1(C(=O)O)CCSC1 ⇌ CC1CCSC1 + O=C=O | loss of carbon dioxide | -5.6 | -16.7 |
| CC1(C(=O)O)CCSC1 + CN ⇌ CNC(=O)C1(C)CCSC1 + O | condensation of the acid with methylamine | -7.6 | -6.5 |
| CC1(C(=O)O)CCSC1 + OO ⇌ CC1(C(=O)O)CCS(=O)C1 + O | oxidation of the sulfur atom with hydrogen peroxide | -53.5 | -50.9 |
| CC1(C(=O)O)CCSC1 + ClCl ⇌ O=C(O)C1(CCl)CCSC1 + Cl | chlorination of a saturated carbon | -27.0 | -26.4 |
| CC1(C(=O)O)CCSC1 + C ⇌ CC1(C)CCSC1 + O=CO | exchange of groups with methane | 8.2 | 6.4 |
| CC1(C(=O)O)CCSC1 + CO ⇌ COC(=O)C1(C)CCSC1 + O | esterification with methanol | -5.2 | -4.0 |
| CC1(C(=O)O)CCSC1 + ClCl ⇌ CC1(C(=O)O)CSCC1Cl + Cl | chlorination of a saturated carbon | -29.2 | -28.3 |
| C#CCc1ccncn1 + ClCl ⇌ C#CC(Cl)c1ccncn1 + Cl | chlorination of a saturated carbon | -23.6 | -23.1 |
| C#CCc1ccncn1 + O[N+](=O)[O-] ⇌ C#CCc1ccnc([N+](=O)[O-])n1 + O | nitration of the aromatic ring with nitric acid | -25.0 | -23.8 |
| C#CCc1ccncn1 + ClCl ⇌ C#CCc1ncncc1Cl + Cl | chlorination of the aromatic ring | -26.2 | -25.6 |
| C#CCc1ccncn1 + ClCl ⇌ C#CCc1ccnc(Cl)n1 + Cl | chlorination of the aromatic ring | -29.9 | -29.2 |
| C#CCc1ccncn1 + [H][H] ⇌ C=CCc1ccncn1 | hydrogenation of the C#C bond to C=C | -40.1 | -31.4 |
| C#CCc1ccncn1 + O[N+](=O)[O-] ⇌ C#CCc1cc([N+](=O)[O-])ncn1 + O | nitration of the aromatic ring with nitric acid | -26.5 | -25.2 |
| C#CCc1ccncn1 + C ⇌ C#C + CCc1ccncn1 | exchange of groups with methane | 6.2 | 6.1 |
| N#CCCCCBr + C ⇌ CC#N + CCCCBr | exchange of groups with methane | 2.4 | 0.7 |
| N#CCCCCBr + N ⇌ N#CCCCCN + Br | exchange of bromine for amino | 5.4 | 5.8 |
| N#CCCCCBr + ClCl ⇌ N#CCCC(Cl)CBr + Cl | chlorination of a saturated carbon | -29.8 | -29.3 |
| N#CCCCCBr + C ⇌ CCC#N + CCCBr | exchange of groups with methane | 3.1 | 0.6 |
| N#CCCCCBr + ClCl ⇌ N#CCCCC(Cl)Br + Cl | chlorination of a saturated carbon | -25.9 | -25.5 |
| N#CCCCCBr + Cl ⇌ N#CCCCCCl + Br | exchange of bromine for chlorine | 2.2 | 2.1 |
| N#CCCCCBr ⇌ C=CCCC#N + Br | loss of hydrogen bromide | 17.7 | 6.5 |
| N#CCCCCBr + O ⇌ NC(=O)CCCCBr | addition of water to the C≡N bond | -17.1 | -6.3 |
| CCCNS(=O)(=O)c1cccc(NC(C)=O)c1 + O[N+](=O)[O-] ⇌ CCCNS(=O)(=O)c1cc(NC(C)=O)ccc1[N+](=O)[O-] + O | nitration of the aromatic ring with nitric acid | -24.3 | -22.3 |
| CCCNS(=O)(=O)c1cccc(NC(C)=O)c1 + ClCl ⇌ CCCNS(=O)(=O)c1cc(Cl)cc(NC(C)=O)c1 + Cl | chlorination of the aromatic ring | -28.5 | -27.7 |
| CCCNS(=O)(=O)c1cccc(NC(C)=O)c1 + O[N+](=O)[O-] ⇌ CCCNS(=O)(=O)c1cccc(NC(C)=O)c1[N+](=O)[O-] + O | nitration of the aromatic ring with nitric acid | -24.8 | -22.6 |
| CCCNS(=O)(=O)c1cccc(NC(C)=O)c1 + O ⇌ CC(=O)O + CCCNS(=O)(=O)c1cccc(N)c1 | hydrolysis of the C(=O)-N bond | 0.8 | -0.8 |
| CCCNS(=O)(=O)c1cccc(NC(C)=O)c1 + ClCl ⇌ CCCNS(=O)(=O)c1ccc(Cl)c(NC(C)=O)c1 + Cl | chlorination of the aromatic ring | -29.7 | -29.0 |
| CCCNS(=O)(=O)c1cccc(NC(C)=O)c1 + ClCl ⇌ CCC(Cl)NS(=O)(=O)c1cccc(NC(C)=O)c1 + Cl | chlorination of a saturated carbon | -32.1 | -30.8 |
| CCCNS(=O)(=O)c1cccc(NC(C)=O)c1 + ClCl ⇌ CCCNS(=O)(=O)c1cccc(NC(=O)CCl)c1 + Cl | chlorination of a saturated carbon | -26.7 | -25.2 |
| CCCNS(=O)(=O)c1cccc(NC(C)=O)c1 + C ⇌ CC + CCNS(=O)(=O)c1cccc(NC(C)=O)c1 | exchange of groups with methane | 2.8 | 1.8 |
| OCCC1CSCO1 + ClCl ⇌ OC(Cl)CC1CSCO1 + Cl | chlorination of a saturated carbon | -35.0 | -34.1 |
| OCCC1CSCO1 + C ⇌ CCC1CSCO1 + CO | exchange of groups with methane | 6.8 | 4.4 |
| OCCC1CSCO1 + ClCl ⇌ OCCC1CSC(Cl)O1 + Cl | chlorination of a saturated carbon | -31.6 | -31.2 |
| OCCC1CSCO1 + OO ⇌ O=S1COC(CCO)C1 + O | oxidation of the sulfur atom with hydrogen peroxide | -50.7 | -49.3 |
| OCCC1CSCO1 ⇌ O=CCC1CSCO1 + [H][H] | loss of hydrogen from the alcohol | 18.5 | 9.4 |
| OCCC1CSCO1 + C ⇌ CC1CSCO1 + CCO | exchange of groups with methane | 3.8 | 1.4 |
| OCCC1CSCO1 ⇌ C=CC1CSCO1 + O | loss of water | 11.1 | -0.5 |
| Cc1ccc(COCOC(F)(F)F)cc1 + O[N+](=O)[O-] ⇌ Cc1ccc(COCOC(F)(F)F)c([N+](=O)[O-])c1 + O | nitration of the aromatic ring with nitric acid | -28.1 | -26.1 |
| Cc1ccc(COCOC(F)(F)F)cc1 + ClCl ⇌ Cc1ccc(COCOC(F)(F)F)c(Cl)c1 + Cl | chlorination of the aromatic ring | -29.0 | -28.2 |
| Cc1ccc(COCOC(F)(F)F)cc1 + ClCl ⇌ Cc1ccc(COCOC(F)(F)F)cc1Cl + Cl | chlorination of the aromatic ring | -30.0 | -28.7 |
| Cc1ccc(COCOC(F)(F)F)cc1 + ClCl ⇌ FC(F)(F)OCOCc1ccc(CCl)cc1 + Cl | chlorination of a saturated carbon | -26.2 | -25.1 |
| Cc1ccc(COCOC(F)(F)F)cc1 + ClCl ⇌ Cc1ccc(C(Cl)OCOC(F)(F)F)cc1 + Cl | chlorination of a saturated carbon | -30.6 | -30.0 |
| Cc1ccc(COCOC(F)(F)F)cc1 + O[N+](=O)[O-] ⇌ Cc1ccc(COCOC(F)(F)F)cc1[N+](=O)[O-] + O | nitration of the aromatic ring with nitric acid | -27.7 | -25.3 |
| Cc1ccc(COCOC(F)(F)F)cc1 + C ⇌ COCOC(F)(F)F + Cc1ccc(C)cc1 | exchange of groups with methane | 5.1 | 1.8 |
| NC(=O)CC=CCc1ccccc1 + [H][H] ⇌ NC(=O)CCCCc1ccccc1 | hydrogenation of the C=C bond | -27.9 | -19.7 |
| NC(=O)CC=CCc1ccccc1 + O[N+](=O)[O-] ⇌ NC(=O)CC=CCc1cccc([N+](=O)[O-])c1 + O | nitration of the aromatic ring with nitric acid | -30.7 | -29.0 |
| NC(=O)CC=CCc1ccccc1 + O[N+](=O)[O-] ⇌ NC(=O)CC=CCc1ccccc1[N+](=O)[O-] + O | nitration of the aromatic ring with nitric acid | -29.9 | -27.7 |
| NC(=O)CC=CCc1ccccc1 + C ⇌ CC=CCC(N)=O + Cc1ccccc1 | exchange of groups with methane | 3.0 | -0.5 |
| NC(=O)CC=CCc1ccccc1 + Br ⇌ NC(=O)CCC(Br)Cc1ccccc1 | addition of hydrogen bromide to the C=C bond | -18.6 | -7.5 |
| NC(=O)CC=CCc1ccccc1 + O ⇌ NC(=O)CCC(O)Cc1ccccc1 | addition of water to the C=C bond | -12.4 | -0.3 |
| NC(=O)CC=CCc1ccccc1 + O ⇌ N + O=C(O)CC=CCc1ccccc1 | hydrolysis of the C(=O)-N bond | 1.7 | 1.9 |
| NC(=O)CC=CCc1ccccc1 + ClCl ⇌ NC(=O)CC=CCc1ccc(Cl)cc1 + Cl | chlorination of the aromatic ring | -28.8 | -28.3 |
| O=CC1NCCCCC1OC(=O)c1ncon1 + [H][H] ⇌ O=C(OC1CCCCNC1CO)c1ncon1 | hydrogenation of the C=O bond | -17.9 | -9.2 |
| O=CC1NCCCCC1OC(=O)c1ncon1 + O[N+](=O)[O-] ⇌ O=CC1NCCCCC1OC(=O)c1noc([N+](=O)[O-])n1 + O | nitration of the aromatic ring with nitric acid | -12.4 | -11.2 |
| O=CC1NCCCCC1OC(=O)c1ncon1 + ClCl ⇌ O=CC1NCCC(Cl)CC1OC(=O)c1ncon1 + Cl | chlorination of a saturated carbon | -28.1 | -27.6 |
| O=CC1NCCCCC1OC(=O)c1ncon1 + O ⇌ O=C(O)c1ncon1 + O=CC1NCCCCC1O | hydrolysis of the C(=O)-O bond | 2.4 | 0.8 |
| O=CC1NCCCCC1OC(=O)c1ncon1 + O ⇌ O=C(OC1CCCCNC1C(O)O)c1ncon1 | hydration of the carbonyl group | -9.3 | 2.4 |
| O=CC1NCCCCC1OC(=O)c1ncon1 + ClCl ⇌ O=CC1NCCCCC1OC(=O)c1noc(Cl)n1 + Cl | chlorination of the aromatic ring | -24.8 | -24.0 |
| O=CC1NCCCCC1OC(=O)c1ncon1 + C#N ⇌ N#CC(O)C1NCCCCC1OC(=O)c1ncon1 | addition of hydrogen cyanide to the carbonyl group | -13.2 | -2.0 |
| O=[N+]([O-])c1cccc(OCCc2ccccc2)c1 + O[N+](=O)[O-] ⇌ O=[N+]([O-])c1ccc(OCCc2ccccc2)cc1[N+](=O)[O-] + O | nitration of the aromatic ring with nitric acid | -20.9 | -18.4 |
| O=[N+]([O-])c1cccc(OCCc2ccccc2)c1 + 3 [H][H] ⇌ Nc1cccc(OCCc2ccccc2)c1 + 2 O | reduction of the nitro group with hydrogen | -109.1 | -106.0 |
| O=[N+]([O-])c1cccc(OCCc2ccccc2)c1 + C ⇌ CCOc1cccc([N+](=O)[O-])c1 + Cc1ccccc1 | exchange of groups with methane | 2.6 | -0.9 |
| O=[N+]([O-])c1cccc(OCCc2ccccc2)c1 + O[N+](=O)[O-] ⇌ O=[N+]([O-])c1cccc(CCOc2cccc([N+](=O)[O-])c2)c1 + O | nitration of the aromatic ring with nitric acid | -30.6 | -28.4 |
| O=[N+]([O-])c1cccc(OCCc2ccccc2)c1 + ClCl ⇌ O=[N+]([O-])c1cccc(OCCc2ccccc2Cl)c1 + Cl | chlorination of the aromatic ring | -30.0 | -28.7 |
| O=[N+]([O-])c1cccc(OCCc2ccccc2)c1 + ClCl ⇌ O=[N+]([O-])c1cc(OCCc2ccccc2)ccc1Cl + Cl | chlorination of the aromatic ring | -22.4 | -21.0 |
| O=[N+]([O-])c1cccc(OCCc2ccccc2)c1 + C ⇌ CCc1ccccc1 + COc1cccc([N+](=O)[O-])c1 | exchange of groups with methane | 5.9 | 2.9 |
| O=[N+]([O-])c1cccc(OCCc2ccccc2)c1 + ClCl ⇌ O=[N+]([O-])c1cccc(OC(Cl)Cc2ccccc2)c1 + Cl | chlorination of a saturated carbon | -31.3 | -30.3 |